Conformers (computed, isolated molecules, atoms numbered as in the SMILES, hydrogens last, machine-learned potential, ±0.004 eV)

CCOc1ncnnc1S(=O)(=O)N[C@@]1(S)C[C@H]1C:

| conformer | shape | ΔE (eV) |
| --- | --- | --- |
| 1 | C1-C2-O3-C4 -179°; C2-O3-C4-N5 0°; N8-C9-S10-O11 91°; C9-S10-N13-C14 -91°; S10-N13-C14-S15 61° | 0.000 |
| 2 | C1-C2-O3-C4 84°; C2-O3-C4-N5 -1°; N8-C9-S10-O11 126°; C9-S10-N13-C14 65°; S10-N13-C14-S15 -78° | 0.036 |
| 3 | C1-C2-O3-C4 -179°; C2-O3-C4-N5 1°; N8-C9-S10-O11 5°; C9-S10-N13-C14 -100°; S10-N13-C14-S15 -83° | 0.045 |
| 4 | C1-C2-O3-C4 -178°; C2-O3-C4-N5 -3°; N8-C9-S10-O11 125°; C9-S10-N13-C14 124°; S10-N13-C14-S15 66° | 0.143 |
| 5 | C1-C2-O3-C4 -82°; C2-O3-C4-N5 -2°; N8-C9-S10-O11 107°; C9-S10-N13-C14 156°; S10-N13-C14-S15 -86°; hydrogen bond N13-H···N8 2.10 Å | 0.150 |

CCOc1ncsc1[C@@](C)(CS(N)(=O)=O)[C@@H](F)C(C)(C)C:

| conformer | shape | ΔE (eV) |
| --- | --- | --- |
| 1 | C1-C2-O3-C4 95°; C2-O3-C4-N5 -30°; S7-C8-C9-C10 41°; C8-C9-C11-S12 -67°; C9-C11-S12-N13 -85° | 0.000 |
| 2 | C1-C2-O3-C4 75°; C2-O3-C4-N5 17°; S7-C8-C9-C10 15°; C8-C9-C11-S12 -59°; C9-C11-S12-N13 70° | 0.007 |
| 3 | C1-C2-O3-C4 76°; C2-O3-C4-N5 13°; S7-C8-C9-C10 17°; C8-C9-C11-S12 -167°; C9-C11-S12-N13 -168° | 0.019 |
| 4 | C1-C2-O3-C4 83°; C2-O3-C4-N5 -5°; S7-C8-C9-C10 3°; C8-C9-C11-S12 -50°; C9-C11-S12-N13 -170° | 0.071 |
| 5 | C1-C2-O3-C4 80°; C2-O3-C4-N5 3°; S7-C8-C9-C10 13°; C8-C9-C11-S12 -70°; C9-C11-S12-N13 -82° | 0.073 |